# Reaction enthalpies from bond strengths, computed (gas phase, 298.15 K, bond dissociation enthalpies in kJ/mol, ±3 kJ/mol)

CN(C)c1nc2ccc(Br)cc2[nH]1 + Cl (hydrogen chloride) -> CN(C)c1nc2ccc(Br)c(Cl)c2[nH]1 + [H][H] (hydrogen): ΔH 66 kJ/mol
  broken: C-H in CN(C)c1nc2ccc(Br)cc2[nH]1 479, Cl-H in Cl (hydrogen chloride) 431
  formed: C-Cl in CN(C)c1nc2ccc(Br)c(Cl)c2[nH]1 409, H-H in [H][H] (hydrogen) 435

CN(C)c1nc2ccc(C(=O)O)cc2[nH]1 + Br (hydrogen bromide) -> O=C(O)Br + CN(C)c1nc2ccccc2[nH]1: ΔH 61 kJ/mol
  broken: C-C in CN(C)c1nc2ccc(C(=O)O)cc2[nH]1 458, Br-H in Br (hydrogen bromide) 365
  formed: C-Br in O=C(O)Br 288, C-H in CN(C)c1nc2ccccc2[nH]1 474